## Conformers (computed, isolated molecules, atoms numbered as in the SMILES, hydrogens last, ±0.004 eV)

### O/N=C/c1cnn[nH]1

{"conformer": "1", "shape": "H9-O1-N2-C3 180°; N2-C3-C4-C5 180°", "energy_above_the_lowest_ev": 0.000}
{"conformer": "2", "shape": "H9-O1-N2-C3 180°; N2-C3-C4-C5 0°", "energy_above_the_lowest_ev": 0.118}

### O/N=C\c1cnn[nH]1

{"conformer": "1", "shape": "H9-O1-N2-C3 180°; N2-C3-C4-C5 180°; hydrogen bond N8-H···O1 2.12 Å", "energy_above_the_lowest_ev": 0.000}
{"conformer": "2", "shape": "H9-O1-N2-C3 -180°; N2-C3-C4-C5 1°", "energy_above_the_lowest_ev": 0.135}

### C=CCOC(=O)OCC=O

{"conformer": "1", "shape": "C1-C2-C3-O4 4°; C2-C3-O4-C5 -86°; C3-O4-C5-O6 -5°; O4-C5-O7-C8 -172°; C5-O7-C8-C9 73°", "energy_above_the_lowest_ev": 0.000}
{"conformer": "2", "shape": "C1-C2-C3-O4 -115°; C2-C3-O4-C5 84°; C3-O4-C5-O6 6°; O4-C5-O7-C8 -178°; C5-O7-C8-C9 -68°", "energy_above_the_lowest_ev": 0.008}
{"conformer": "3", "shape": "C1-C2-C3-O4 121°; C2-C3-O4-C5 79°; C3-O4-C5-O6 2°; O4-C5-O7-C8 174°; C5-O7-C8-C9 -73°", "energy_above_the_lowest_ev": 0.008}
{"conformer": "4", "shape": "C1-C2-C3-O4 0°; C2-C3-O4-C5 -178°; C3-O4-C5-O6 2°; O4-C5-O7-C8 175°; C5-O7-C8-C9 -74°", "energy_above_the_lowest_ev": 0.018}
{"conformer": "5", "shape": "C1-C2-C3-O4 -125°; C2-C3-O4-C5 -179°; C3-O4-C5-O6 -2°; O4-C5-O7-C8 -175°; C5-O7-C8-C9 74°", "energy_above_the_lowest_ev": 0.019}